**Computed effects of one substituent (isolated molecules, 298.15 K, ±0.4 kcal/mol)**

Bond dissociation enthalpy

| substituent | molecule | product | bond dissociation enthalpy (kcal/mol) |
| --- | --- | --- | --- |
| vinyl | C=CCOCC(C)(C)C | [CH2]C=C + CC(C)(C)C[O] | 70.0 |
| ethynyl | C#CCOCC(C)(C)C | C#C[CH2] + CC(C)(C)C[O] | 71.6 |
| propynyl | CC#CCOCC(C)(C)C | [CH2]C#CC + CC(C)(C)C[O] | 71.6 |
| 4-cyanophenyl | CC(C)(C)COCc1ccc(C#N)cc1 | CC(C)(C)C[O] + [CH2]c1ccc(C#N)cc1 | 72.1 |
| isopropenyl | C=C(C)COCC(C)(C)C | [CH2]C(=C)C + CC(C)(C)C[O] | 72.1 |
| 4-(trifluoromethyl)phenyl | CC(C)(C)COCc1ccc(C(F)(F)F)cc1 | CC(C)(C)C[O] + [CH2]c1ccc(C(F)(F)F)cc1 | 72.8 |
| phenyl | CC(C)(C)COCc1ccccc1 | CC(C)(C)C[O] + [CH2]c1ccccc1 | 72.8 |
| cyano | CC(C)(C)COCC#N | CC(C)(C)C[O] + [CH2]C#N | 74.9 |
| formyl | CC(C)(C)COCC=O | CC(C)(C)C[O] + [CH2]C=O | 76.2 |
| acetyl | CC(=O)COCC(C)(C)C | [CH2]C(C)=O + CC(C)(C)C[O] | 78.3 |
| carboxy | CC(C)(C)COCC(=O)O | CC(C)(C)C[O] + [CH2]C(=O)O | 78.9 |
| methoxycarbonyl | COC(=O)COCC(C)(C)C | [CH2]C(=O)OC + CC(C)(C)C[O] | 79.0 |
| methylthio | CSCOCC(C)(C)C | [CH2]SC + CC(C)(C)C[O] | 79.0 |
| mercapto | CC(C)(C)COCS | CC(C)(C)C[O] + [CH2]S | 79.8 |
| dimethylamino | CN(C)COCC(C)(C)C | [CH2]N(C)C + CC(C)(C)C[O] | 81.0 |
| acetamido | CC(=O)NCOCC(C)(C)C | [CH2]NC(C)=O + CC(C)(C)C[O] | 82.3 |
| cyclopropyl | CC(C)(C)COCC1CC1 | CC(C)(C)C[O] + [CH2]C1CC1 | 82.5 |
| carbamoyl | CC(C)(C)COCC(N)=O | CC(C)(C)C[O] + [CH2]C(N)=O | 82.6 |
| H | COCC(C)(C)C | [CH3] + CC(C)(C)C[O] | 83.0 |
| amino | CC(C)(C)COCN | CC(C)(C)C[O] + [CH2]N | 83.2 |
| trifluoromethyl | CC(C)(C)COCC(F)(F)F | CC(C)(C)C[O] + [CH2]C(F)(F)F | 84.9 |
| methyl | CCOCC(C)(C)C | [CH2]C + CC(C)(C)C[O] | 85.3 |
| ethyl | CCCOCC(C)(C)C | [CH2]CC + CC(C)(C)C[O] | 85.6 |
| chloro | CC(C)(C)COCCl | CC(C)(C)C[O] + [CH2]Cl | 86.0 |
| isopropyl | CC(C)COCC(C)(C)C | [CH2]C(C)C + CC(C)(C)C[O] | 86.0 |
| benzyl | CC(C)(C)COCCc1ccccc1 | CC(C)(C)C[O] + [CH2]Cc1ccccc1 | 86.4 |
| nitro | CC(C)(C)COC[N+](=O)[O-] | CC(C)(C)C[O] + [CH2][N+](=O)[O-] | 86.6 |
| aminomethyl | CC(C)(C)COCCN | CC(C)(C)C[O] + [CH2]CN | 86.6 |
| methylsulfonyl | CC(C)(C)COCS(C)(=O)=O | CC(C)(C)C[O] + [CH2]S(C)(=O)=O | 86.8 |
| tert-butyl | CC(C)(C)COCC(C)(C)C | [CH2]C(C)(C)C + CC(C)(C)C[O] | 86.8 |
| bromo | CC(C)(C)COCBr | CC(C)(C)C[O] + [CH2]Br | 86.9 |
| hydroxymethyl | CC(C)(C)COCCO | CC(C)(C)C[O] + [CH2]CO | 86.9 |
| methoxy | COCOCC(C)(C)C | [CH2]OC + CC(C)(C)C[O] | 88.3 |
| acetoxy | CC(=O)OCOCC(C)(C)C | [CH2]OC(C)=O + CC(C)(C)C[O] | 88.5 |
| hydroxy | CC(C)(C)COCO | CC(C)(C)C[O] + [CH2]O | 88.6 |
| fluoro | CC(C)(C)COCF | CC(C)(C)C[O] + [CH2]F | 93.5 |

Deprotonation enthalpy

| substituent | molecule | product | deprotonation enthalpy (kcal/mol) |
| --- | --- | --- | --- |
| methylsulfonyl | C#CCNCS(C)(=O)=O | C#CC[N-]CS(C)(=O)=O | 361.9 |
| cyano | C#CCNCC#N | C#CC[N-]CC#N | 369.1 |
| carbamoyl | C#CCNCC(N)=O | C#CC[N-]CC(N)=O | 371.1 |
| trifluoromethyl | C#CCNCC(F)(F)F | C#CC[N-]CC(F)(F)F | 373.2 |
| formyl | C#CCNCC=O | C#CC[N-]CC=O | 373.2 |
| hydroxymethyl | C#CCNCCO | C#CC[N-]CCO | 374.7 |
| acetyl | C#CCNCC(C)=O | C#CC[N-]CC(C)=O | 376.2 |
| methoxy | C#CCNCOC | C#CC[N-]COC | 376.2 |
| hydroxy | C#CCNCO | C#CC[N-]CO | 376.7 |
| methoxycarbonyl | C#CCNCC(=O)OC | C#CC[N-]CC(=O)OC | 379.1 |
| ethynyl | C#CCNCC#C | C#CC[N-]CC#C | 379.9 |
| aminomethyl | C#CCNCCN | C#CC[N-]CCN | 380.5 |
| benzyl | C#CCNCCc1ccccc1 | C#CC[N-]CCc1ccccc1 | 380.6 |
| phenyl | C#CCNCc1ccccc1 | C#CC[N-]Cc1ccccc1 | 380.9 |
| dimethylamino | C#CCNCN(C)C | C#CC[N-]CN(C)C | 381.7 |
| tert-butyl | C#CCNCC(C)(C)C | C#CC[N-]CC(C)(C)C | 381.9 |
| amino | C#CCNCN | C#CC[N-]CN | 382.0 |
| vinyl | C#CCNCC=C | C#CC[N-]CC=C | 382.8 |
| isopropyl | C#CCNCC(C)C | C#CC[N-]CC(C)C | 383.4 |
| cyclopropyl | C#CCNCC1CC1 | C#CC[N-]CC1CC1 | 383.7 |
| ethyl | C#CCNCCC | C#CC[N-]CCC | 384.4 |
| methyl | C#CCNCC | C#CC[N-]CC | 385.6 |
| H | C#CCNC | C#CC[N-]C | 387.8 |